**Tautomers, calculated (gas phase, 298.15 K, machine-learned potential, ±2 kJ/mol)**

tautomer A	tautomer B	ΔH (A to B) (kJ/mol)	ΔG (A to B) (kJ/mol)
C=C(O)Oc1cscc1N(C)C	CC(=O)Oc1cscc1N(C)C	-92	-98
C=C(O)Oc1cscc1OC(C)=O	CC(=O)Oc1cscc1OC(C)=O	-94	-98
C=C(O)Oc1cscc1OC(=C)O	CC(=O)Oc1cscc1OC(C)=O	-208	-214
C=C(O)Oc1cscc1S(C)(=O)=O	CC(=O)Oc1cscc1S(C)(=O)=O	-98	-100
C=C(O)Oc1cscc1[N+](=O)[O-]	CC(=O)Oc1cscc1[N+](=O)[O-]	-110	-113